## Calculated molecules in contact (gas phase, best geometry found, against the relaxed molecules far apart, machine-learned potential, ±0.1 kcal/mol)

pair: interaction energy (kcal/mol) | closest contact
Clc1ccccc1 with CC(C)(C)C: -3.0 | H···H 2.80 Å
C=C=CCC=C with F: -5.2 | C···H 2.17 Å
C=C=CC with O=c1cc[nH]c(=O)[nH]1: -6.3 | C···H 2.39 Å
N#CCCO[SiH3] with CNC(C)=O: -8.0 | H···O 2.44 Å